# Computed bond strengths (isolated molecules, 298.15 K, ±1.9 kJ/mol)

## N#Cc1cc(N)no1

| bond | radicals formed | bond dissociation enthalpy (kJ/mol) |
| --- | --- | --- |
| N-H | N#Cc1cc([NH])no1 + hydrogen atom ([H]) | 403 |
| C-N | N#Cc1c[c]no1 + amino radical ([NH2]) | 467 |
| C-H | N#Cc1[c]c(N)no1 + hydrogen atom ([H]) | 511 |
| C-C | [C]#N + Nc1c[c]on1 | 560 |

## CN=CF

| bond | radicals formed | bond dissociation enthalpy (kJ/mol) |
| --- | --- | --- |
| C-N | methyl radical ([CH3]) + [N]=CF | 348 |
| C-H | [CH2]N=CF + hydrogen atom ([H]) | 376 |
| C-H | CN=[C]F + hydrogen atom ([H]) | 431 |
| C-F | [CH]=NC + fluorine atom ([F]) | 493 |

## CSCOCC(N)=O

| bond | radicals formed | bond dissociation enthalpy (kJ/mol) |
| --- | --- | --- |
| C-S | C[S] + [CH2]OCC(N)=O | 300 |
| C-S | methyl radical ([CH3]) + NC(=O)COC[S] | 312 |
| C-O | [CH2]SC + NC(=O)C[O] | 330 |
| C-O | CSC[O] + [CH2]C(N)=O | 343 |
| C-C | [CH2]OCSC + N[C]=O | 356 |
| C-H | CSCO[CH]C(N)=O + hydrogen atom ([H]) | 376 |
| C-H | CS[CH]OCC(N)=O + hydrogen atom ([H]) | 392 |
| C-H | [CH2]SCOCC(N)=O + hydrogen atom ([H]) | 397 |
| C-N | CSCOC[C]=O + amino radical ([NH2]) | 420 |
| N-H | CSCOCC([NH])=O + hydrogen atom ([H]) | 479 |